# Tautomeric equilibria (calculated, isolated molecules, 298.15 K, from a machine-learned potential, ±0.5 kcal/mol)

tautomer A: tautomer B, ΔH (A to B) (kcal/mol), ΔG (A to B) (kcal/mol), B at equilibrium (%)
- NC(=O)Cc1ccc(Cl)cc1: NC(O)=Cc1ccc(Cl)cc1, 19.8, 20.3, <1
- NC(=O)Cc1ccc(Cl)cc1: N=C(O)Cc1ccc(Cl)cc1, 11.0, 11.5, <1
- NC(=O)Cc1ccc(N)cc1: NC(O)=Cc1ccc(N)cc1, 21.1, 21.5, <1
- NC(=O)Cc1ccc(N)cc1: N=C(O)Cc1ccc(N)cc1, 11.1, 11.6, <1